Geometry, calculated (isolated molecules, Å, at the energy minimum)

22
C6H10F3NO2
C 0.6793 0.1781 -2.5294
H 1.3928 -0.8261 0.6621
H 0.3799 1.7899 1.2930
F 0.4869 -0.6502 -3.5602
N 0.6247 -0.2456 0.9437
H -1.8030 1.0196 0.7810
H -0.2453 2.3500 -1.0669
H 0.3016 -2.0131 3.3919
H -0.7984 -0.6444 -1.2707
C 0.5731 1.1221 0.4534
C -0.2887 -0.7441 1.8047
O -1.7789 1.5348 -0.0421
F 1.0985 1.3470 -3.0307
C -0.4955 1.3920 -0.6057
C -0.5648 0.3281 -1.7020
C -0.0103 -2.1171 2.3541
H -1.3721 0.5974 -2.3796
H 0.7658 -2.6444 1.8043
H 1.5555 1.3544 0.0500
F 1.7133 -0.3266 -1.8226
O -1.2842 -0.1078 2.1342
H -0.9304 -2.6937 2.3373

Structure: CC(=O)NC[C@H](O)CC(F)(F)F